## Tautomers, computed (gas phase, 298.15 K, from a machine-learned potential, ±2 kJ/mol)

tautomer A	tautomer B	ΔH (A to B) (kJ/mol)	ΔG (A to B) (kJ/mol)	B at equilibrium (%)
CC(=O)Cc1cc[nH]c1	C=C(O)Cc1cc[nH]c1	47	51	<1
CC(=O)Cc1cc[nH]c1	CC(O)=Cc1cc[nH]c1	27	31	<1
COC(=O)C(O)C(=O)OCC(=O)O	COC(=O)C(=O)C(O)OC=C(O)O	169	169	<1
COC(=O)C(O)C(=O)OCC(=O)O	COC(O)=C(O)C(=O)OCC(=O)O	61	61	<1
COC(=O)C(O)C(=O)OCC(=O)O	COC(O)C(=O)C(=O)OC=C(O)O	186	183	<1
COC(=O)C(O)C(=O)OCC(=O)O	COC(=O)C(O)C(=O)OC=C(O)O	100	102	<1
O=C1OC(C(F)(F)F)CC1CO	OCC1=C(O)OC(C(F)(F)F)C1	99	96	<1